## Conformers, computed (gas phase, atoms numbered as in the SMILES, hydrogens last, machine-learned potential, ±0.4 kJ/mol)

### C#C[C@@H]1CCC[C@H]([N+](=O)[O-])N1

conformer: shape | energy above the lowest (kJ/mol)
1: C6-C7-N8-O9 -164°; C2 on C3 equatorial; N8 on C7 equatorial | 0.0
2: C6-C7-N8-O9 32° | 7.2
3: C6-C7-N8-O9 174° | 20.4
4: C6-C7-N8-O9 36° | 27.3

### C1C[C@@H](C2CC2)N[C@@H](C2CC2)C1

1: C2-C3-C4-C5 -85°; N7-C8-C9-C10 -155°; C4 on C3 equatorial; C9 on C8 equatorial | 0.0
2: C2-C3-C4-C5 -86°; N7-C8-C9-C10 -29°; C4 on C3 equatorial; C9 on C8 equatorial | 6.4
3: C2-C3-C4-C5 47°; N7-C8-C9-C10 -153°; C4 on C3 equatorial; C9 on C8 equatorial | 10.9
4: C2-C3-C4-C5 48°; N7-C8-C9-C10 -28°; C4 on C3 equatorial; C9 on C8 equatorial | 17.6
5: C2-C3-C4-C5 46°; N7-C8-C9-C10 75°; C4 on C3 equatorial; C9 on C8 equatorial | 21.7

### C1CC[C@@H](C2CC2)NC1

1: C3-C4-C5-C6 -85°; C5 on C4 equatorial | 0.0
2: C3-C4-C5-C6 149°; C5 on C4 equatorial | 6.8
3: C3-C4-C5-C6 -87°; C5 on C4 equatorial | 8.4
4: C3-C4-C5-C6 167°; C5 on C4 equatorial | 10.3
5: C3-C4-C5-C6 -155° | 28.5

### C=C[C@@H]1CCC[C@@H](C(=O)OC)N1

1: C1-C2-C3-C4 -119°; C6-C7-C8-O9 138°; C7-C8-O10-C11 -176°; C2 on C3 equatorial; C8 on C7 axial | 0.0
2: C1-C2-C3-C4 -118°; C6-C7-C8-O9 -19°; C7-C8-O10-C11 178°; C2 on C3 equatorial; C8 on C7 axial | 1.7
3: C1-C2-C3-C4 -5°; C6-C7-C8-O9 140°; C7-C8-O10-C11 -176°; C2 on C3 equatorial; C8 on C7 axial | 7.1
4: C1-C2-C3-C4 -5°; C6-C7-C8-O9 -20°; C7-C8-O10-C11 178°; C2 on C3 equatorial; C8 on C7 axial | 8.9
5: C1-C2-C3-C4 -10°; C6-C7-C8-O9 146°; C7-C8-O10-C11 -176°; C2 on C3 axial; C8 on C7 equatorial | 11.5

### C=C[C@@H]1CCC[C@H](C(=O)OC)N1

1: C1-C2-C3-C4 111°; C6-C7-C8-O9 -144°; C7-C8-O10-C11 177°; C2 on C3 equatorial; C8 on C7 equatorial | 0.0
2: C1-C2-C3-C4 -118°; C6-C7-C8-O9 15°; C7-C8-O10-C11 -180°; C2 on C3 equatorial; C8 on C7 equatorial | 0.0
3: C1-C2-C3-C4 113°; C6-C7-C8-O9 17°; C7-C8-O10-C11 -179°; C2 on C3 equatorial; C8 on C7 equatorial | 1.4
4: C1-C2-C3-C4 133°; C6-C7-C8-O9 -94°; C7-C8-O10-C11 -176°; C2 on C3 equatorial; C8 on C7 equatorial | 2.2

### C=C[C@@H]1CCC[C@@H](C(C)=O)N1

1: C1-C2-C3-C4 -118°; C6-C7-C8-C9 -47°; C2 on C3 equatorial; C8 on C7 axial | 0.0
2: C1-C2-C3-C4 133°; C6-C7-C8-C9 168°; C2 on C3 equatorial; C8 on C7 axial | 4.0
3: C1-C2-C3-C4 -2°; C6-C7-C8-C9 169°; C2 on C3 equatorial; C8 on C7 axial | 5.1
4: C1-C2-C3-C4 142°; C6-C7-C8-C9 -85°; C2 on C3 axial; C8 on C7 equatorial | 6.5
5: C1-C2-C3-C4 -5°; C6-C7-C8-C9 -45°; C2 on C3 equatorial; C8 on C7 axial | 7.1